Calculated bond dissociation enthalpies of Nc1cccc(C(=O)NC[N+](=O)[O-])c1 (isolated molecules, 298.15 K, ±2 kJ/mol)

| bond | radicals formed | bond dissociation enthalpy (kJ/mol) |
| --- | --- | --- |
| C-N | [CH2]NC(=O)c1cccc(N)c1 + O=[N+][O-] | 230.8 |
| C-H | Nc1cccc(C(=O)N[CH][N+](=O)[O-])c1 + [H] | 364.7 |
| N-H | [NH]c1cccc(C(=O)NC[N+](=O)[O-])c1 + [H] | 385.6 |
| C-N | [NH]C(=O)c1cccc(N)c1 + [CH2][N+](=O)[O-] | 400.9 |
| C-N | Nc1cccc([C]=O)c1 + [NH]C[N+](=O)[O-] | 401.3 |
| C-C | Nc1c[c]ccc1 + O=[C]NC[N+](=O)[O-] | 437.3 |
| C-N | [NH2] + O=C(NC[N+](=O)[O-])c1c[c]ccc1 | 440.7 |
| N-H | Nc1cccc(C(=O)[N]C[N+](=O)[O-])c1 + [H] | 459.6 |
| C-H | Nc1cc[c]c(C(=O)NC[N+](=O)[O-])c1 + [H] | 469.2 |
| C-H | Nc1[c]c(C(=O)NC[N+](=O)[O-])ccc1 + [H] | 470.5 |
| C-H | Nc1c[c]cc(C(=O)NC[N+](=O)[O-])c1 + [H] | 472.4 |
| C-H | Nc1[c]ccc(C(=O)NC[N+](=O)[O-])c1 + [H] | 475.0 |